**Conformers, computed (isolated molecules, atoms numbered as in the SMILES, hydrogens last, ±0.1 kcal/mol)**

C=C[C@@H]1C[C@@H](C(C)=O)CCC1=O

conformer,shape,energy above the lowest (kcal/mol)
1,C1-C2-C3-C4 -108°; C4-C5-C6-C7 -164°,0.00
2,C1-C2-C3-C4 143°; C4-C5-C6-C7 -155°,0.46
3,C1-C2-C3-C4 -5°; C4-C5-C6-C7 -83°,0.50
4,C1-C2-C3-C4 146°; C4-C5-C6-C7 82°,1.33
5,C1-C2-C3-C4 -128°; C4-C5-C6-C7 79°,1.52

C=C[C@@H]1C[C@H](C(C)=O)CCC1=O

conformer,shape,energy above the lowest (kcal/mol)
1,C1-C2-C3-C4 -109°; C4-C5-C6-C7 74°,0.00
2,C1-C2-C3-C4 -110°; C4-C5-C6-C7 154°,0.01
3,C1-C2-C3-C4 -5°; C4-C5-C6-C7 154°,0.27
4,C1-C2-C3-C4 -6°; C4-C5-C6-C7 85°,0.28

C[C@@H](c1cccs1)[C@@H]1[C@H](N)CNC[C@]1(N)CCO

conformer,shape,energy above the lowest (kcal/mol)
1,C1-C2-C3-C4 4°; C1-C2-C8-C9 82°; C8-C9-N10-H28 -81°; C13-C14-N15-H35 62°; C13-C14-C16-C17 102°; C2 on C8 equatorial; N10 on C9 axial; N15 on C14 equatorial; C16 on C14 axial; hydrogen bond O18-H···N15 2.05 Å,0.00
2,C1-C2-C3-C4 57°; C1-C2-C8-C9 -178°; C8-C9-N10-H28 -93°; C13-C14-N15-H35 -178°; C13-C14-C16-C17 47°; C2 on C8 equatorial; N10 on C9 axial; N15 on C14 equatorial; C16 on C14 axial,0.83
3,C1-C2-C3-C4 40°; C1-C2-C8-C9 -95°; C8-C9-N10-H28 46°; C13-C14-N15-H35 47°; C13-C14-C16-C17 39°; C2 on C8 equatorial; N10 on C9 axial; N15 on C14 equatorial; C16 on C14 axial; hydrogen bond N15-H···O18 2.16 Å,0.90
4,C1-C2-C3-C4 59°; C1-C2-C8-C9 -179°; C8-C9-N10-H28 -96°; C13-C14-N15-H35 -49°; C13-C14-C16-C17 48°; C2 on C8 equatorial; N10 on C9 axial; N15 on C14 equatorial; C16 on C14 axial,1.60
5,C1-C2-C3-C4 36°; C1-C2-C8-C9 101°; C8-C9-N10-H28 -82°; C13-C14-N15-H35 68°; C13-C14-C16-C17 98°; C2 on C8 equatorial; N10 on C9 axial; N15 on C14 equatorial; C16 on C14 axial; hydrogen bond N15-H···O18 2.29 Å,2.58

O=C(O)[C@@H](Cl)CCc1ccc(F)cc1

conformer,shape,energy above the lowest (kcal/mol)
1,O1-C2-O3-H15 3°; O1-C2-C4-Cl5 -99°; C2-C4-C6-C7 65°; C4-C6-C7-C8 57°; C6-C7-C8-C9 69°,0.00
2,O1-C2-O3-H15 -2°; O1-C2-C4-Cl5 122°; C2-C4-C6-C7 61°; C4-C6-C7-C8 65°; C6-C7-C8-C9 -99°,0.01
3,O1-C2-O3-H15 -2°; O1-C2-C4-Cl5 120°; C2-C4-C6-C7 174°; C4-C6-C7-C8 -60°; C6-C7-C8-C9 -78°,0.11
4,O1-C2-O3-H15 -1°; O1-C2-C4-Cl5 -25°; C2-C4-C6-C7 176°; C4-C6-C7-C8 -58°; C6-C7-C8-C9 104°,0.15
5,O1-C2-O3-H15 3°; O1-C2-C4-Cl5 -99°; C2-C4-C6-C7 177°; C4-C6-C7-C8 -178°; C6-C7-C8-C9 -88°,0.87

C#C[C@@H]([Si@](C)(CF)c1cnnc(C(=O)CS)n1)S(N)(=O)=O

conformer,shape,energy above the lowest (kcal/mol)
1,C2-C3-Si4-C5 -48°; C3-Si4-C6-F7 169°; C3-Si4-C8-C9 180°; N11-C12-C13-O14 -178°; C12-C13-C15-S16 168°; hydrogen bond N19-H···O14 2.18 Å; hydrogen bond N19-H···N17 2.22 Å,0.00
2,C2-C3-Si4-C5 -43°; C3-Si4-C6-F7 70°; C3-Si4-C8-C9 176°; N11-C12-C13-O14 -178°; C12-C13-C15-S16 167°; hydrogen bond N19-H···O14 2.17 Å; hydrogen bond N19-H···N17 2.23 Å,1.19
3,C2-C3-Si4-C5 -175°; C3-Si4-C6-F7 -163°; C3-Si4-C8-C9 128°; N11-C12-C13-O14 168°; C12-C13-C15-S16 -71°,2.02
4,C2-C3-Si4-C5 55°; C3-Si4-C6-F7 -57°; C3-Si4-C8-C9 53°; N11-C12-C13-O14 163°; C12-C13-C15-S16 -69°,3.84
5,C2-C3-Si4-C5 -76°; C3-Si4-C6-F7 179°; C3-Si4-C8-C9 87°; N11-C12-C13-O14 -167°; C12-C13-C15-S16 -173°,3.89

NN[C@@H](Cc1cnns1)C[C@@H]1NCCCN[C@H]1B(O)O

conformer,shape,energy above the lowest (kcal/mol)
1,H21-N1-N2-C3 92°; N1-N2-C3-C4 75°; N2-C3-C4-C5 65°; C3-C4-C5-C6 133°; N2-C3-C10-C11 108°; hydrogen bond N2-H···O20 2.14 Å,0.00
2,H21-N1-N2-C3 -157°; N1-N2-C3-C4 70°; N2-C3-C4-C5 76°; C3-C4-C5-C6 -35°; N2-C3-C10-C11 -171°,2.14
3,H21-N1-N2-C3 96°; N1-N2-C3-C4 92°; N2-C3-C4-C5 -51°; C3-C4-C5-C6 -96°; N2-C3-C10-C11 68°; hydrogen bond N2-H···N12 2.08 Å; hydrogen bond N16-H···O19 2.18 Å,2.84
4,H21-N1-N2-C3 -31°; N1-N2-C3-C4 158°; N2-C3-C4-C5 -82°; C3-C4-C5-C6 -129°; N2-C3-C10-C11 150°; hydrogen bond O20-H···N16 2.11 Å,5.53
5,H21-N1-N2-C3 92°; N1-N2-C3-C4 76°; N2-C3-C4-C5 -171°; C3-C4-C5-C6 52°; N2-C3-C10-C11 72°,6.39